Computed positions (Å) and forces (meV/Å, ±9), one bond to hydrogen stretched or pressed. Atoms in the order of the SMILES, hydrogens last

| molecule | bond | relaxed length (Å) | length (Å) | force on H, away from its neighbour (meV/Å) | energy above the relaxed shape (meV) |
| --- | --- | --- | --- | --- | --- |
| C=C(C)NC(=O)Nc1cccs1 | C1–H13 | 1.079 | 0.949 | 6738 | 382 |

# C=C(C)NC(=O)Nc1cccs1

{"atoms": ["C", "C", "C", "N", "C", "O", "N", "C", "C", "C", "C", "S", "H", "H", "H", "H", "H", "H", "H", "H", "H", "H"],
 "positions": [[-1.625, 0.158, -1.938], [-0.476, -0.385, -2.361], [-0.412, -1.324, -3.526], [0.783, -0.129, -1.805], [1.163, 0.225, -0.523], [2.307, 0.559, -0.28], [0.194, 0.131, 0.43], [0.401, 0.402, 1.782], [-0.563, 0.291, 2.748], [-0.069, 0.635, 4.036], [1.244, 0.998, 4.007], [1.911, 0.923, 2.425], [-2.437, -0.095, -2.36], [-1.668, 0.911, -1.166], [-0.019, -2.293, -3.219], [-1.396, -1.459, -3.966], [0.254, -0.926, -4.294], [1.583, -0.226, -2.409], [-0.694, -0.264, 0.173], [-1.576, -0.021, 2.543], [-0.666, 0.615, 4.933], [1.867, 1.308, 4.829]],
 "forces": [[5572.0, 1733.0, 2904.0], [118.0, 73.0, 90.0], [-15.0, 4.0, 5.0], [24.0, -21.0, -58.0], [-61.0, -21.0, -28.0], [48.0, 14.0, 20.0], [48.0, 22.0, 26.0], [-44.0, -13.0, -8.0], [9.0, 3.0, 6.0], [16.0, 3.0, -15.0], [9.0, 8.0, 36.0], [17.0, 1.0, 3.0], [-5761.0, -1796.0, -2997.0], [86.0, 4.0, 22.0], [-5.0, 8.0, -3.0], [7.0, -1.0, -3.0], [-8.0, -7.0, 5.0], [-16.0, -1.0, 20.0], [-20.0, -4.0, -1.0], [2.0, -3.0, -5.0], [-3.0, 0.0, 5.0], [-20.0, -9.0, -26.0]]}